## Computed heats of reaction (gas phase, 298.15 K, ±3 kJ/mol)

| reaction | reaction enthalpy (kJ/mol) | ΔG (kJ/mol) |
| --- | --- | --- |
| CC(=O)Oc1nccc(C#N)n1 + nitric acid, O[N+](=O)[O-] -> CC(=O)Oc1ncc([N+](=O)[O-])c(C#N)n1 + water, O | -80.5 | -74.4 |
| CC(=O)Oc1nccc(C#N)n1 + chlorine, ClCl -> CC(=O)Oc1ncc(Cl)c(C#N)n1 + hydrogen chloride, Cl | -105.5 | -103.4 |
| CC(=O)Oc1nccc(C#N)n1 + water, O -> CC(=O)Oc1nccc(C(N)=O)n1 | -109.4 | -61.5 |
| CC(=O)Oc1nccc(C#N)n1 + water, O -> acetic acid, CC(=O)O + N#Cc1ccnc(O)n1 | -34.3 | -38.5 |